# Electron affinities of radicals (computed, isolated molecules, 298.15 K, from a machine-learned potential, ±0.5 kcal/mol)

| radical | anion | electron affinity (kcal/mol) |
| --- | --- | --- |
| [O]CC1CCC1[N+](=O)[O-] | O=[N+]([O-])C1CCC1C[O-] | 56.2 |
| [O]B(O)C1CCC1F | [O-]B(O)C1CCC1F | 74.2 |
| [O]B(O)C1CCC1CO | [O-]B(O)C1CCC1CO | 82.6 |